Acidities of CC(C)CC=CO (calculated, gas phase, 298.15 K, ±0.4 kcal/mol)

ion formed	atom	deprotonation enthalpy (kcal/mol)
CC(C)CC=C[O-]	O	354.6